**Calculated bond dissociation enthalpy by substituent (isolated molecules, 298.15 K, machine-learned potential, ±0.5 kcal/mol)**

substituent	molecule	product	bond dissociation enthalpy (kcal/mol)
H	CC(=O)OC(=O)CC(F)(F)F	CC(=O)OC(=O)[CH]C(F)(F)F + [H]	100.3
carbamoyl	NC(=O)CC(=O)OC(=O)CC(F)(F)F	NC(=O)CC(=O)OC(=O)[CH]C(F)(F)F + [H]	101.1
2-oxopropyl	CC(=O)CCC(=O)OC(=O)CC(F)(F)F	CC(=O)CCC(=O)OC(=O)[CH]C(F)(F)F + [H]	99.2
4-chlorophenyl	O=C(Cc1ccc(Cl)cc1)OC(=O)CC(F)(F)F	O=C([CH]C(F)(F)F)OC(=O)Cc1ccc(Cl)cc1 + [H]	100.7
acetamido	CC(=O)NCC(=O)OC(=O)CC(F)(F)F	CC(=O)NCC(=O)OC(=O)[CH]C(F)(F)F + [H]	100.6